# Heats of reaction, computed (gas phase, 298.15 K, machine-learned potential, ±3 kJ/mol)

reaction: type; ΔH (kJ/mol)
CP(C)CCOC=O + chlorine (ClCl) → CP(C)CC(Cl)OC=O + hydrogen chloride (Cl): chlorination of a saturated carbon; -122.9
CS(=O)(=O)CCOC=O + chlorine (ClCl) → CS(=O)(=O)CC(Cl)OC=O + hydrogen chloride (Cl): chlorination of a saturated carbon; -116.9
CS(=O)CCOC=O + chlorine (ClCl) → CS(=O)C(Cl)COC=O + hydrogen chloride (Cl): chlorination of a saturated carbon; -109.6
C[Si](C)(C)CCOC=O + water (O) → C[Si](C)(C)CCO + formic acid (O=CO): hydrolysis of the C(=O)-O bond; 22.0
Cc1ccc(CCOC=O)cc1 + chlorine (ClCl) → Cc1ccc(CCOC=O)c(Cl)c1 + hydrogen chloride (Cl): chlorination of the aromatic ring; -126.0
Nc1ccc(CCOC=O)cc1 + nitric acid (O[N+](=O)[O-]) → Nc1ccc(CCOC=O)c([N+](=O)[O-])c1 + water (O): nitration of the aromatic ring with nitric acid; -121.7